**Geometry of C=C(C)/C=N/C(=O)COC(C)=O, C8H11NO3, calculated (gas phase, Å, at the energy minimum)**

23
C=C(C)/C=N/C(=O)COC(C)=O C8H11NO3
H -3.553 0.392 1.803
C 3.089 0.097 0.845
C -1.631 -0.097 0.124
H 1.485 1.046 -0.920
C 4.345 -0.448 1.447
C -2.987 0.309 -0.227
H -4.375 0.727 -1.798
N -0.739 -0.305 -0.769
C 0.512 -0.747 -0.294
H 5.141 -0.482 0.709
C -3.856 0.515 0.773
O 0.663 -1.634 0.506
H 1.693 -0.331 -2.019
H -3.124 -0.462 -2.214
H -1.399 -0.216 1.185
O 2.900 -0.384 -0.404
H 4.145 -1.467 1.776
H -4.878 0.809 0.582
H 4.630 0.157 2.299
O 2.320 0.854 1.378
C 1.656 -0.028 -0.975
H -2.709 1.234 -2.132
C -3.327 0.462 -1.675

Rotational constants (GHz): 2.504, 0.389, 0.370